# Conformers of O=C(O)C/C=N\COc1ccccc1, calculated (isolated molecules, atoms numbered as in the SMILES, hydrogens last, ±0.4 kJ/mol)

conformer: shape | relative energy (kJ/mol)
1: O1-C2-O3-H15 1°; O1-C2-C4-C5 14°; C2-C4-C5-N6 167°; C5-N6-C7-O8 20°; N6-C7-O8-C9 76° | 0.00
2: O1-C2-O3-H15 1°; O1-C2-C4-C5 -24°; C2-C4-C5-N6 -93°; C5-N6-C7-O8 43°; N6-C7-O8-C9 78° | 3.87
3: O1-C2-O3-H15 0°; O1-C2-C4-C5 -123°; C2-C4-C5-N6 161°; C5-N6-C7-O8 25°; N6-C7-O8-C9 73° | 4.61
4: O1-C2-O3-H15 -177°; O1-C2-C4-C5 104°; C2-C4-C5-N6 107°; C5-N6-C7-O8 -67°; N6-C7-O8-C9 -81° | 8.67